Computed positions (Å), displacements from the relaxed shape (Å), forces (eV/Å, ±0.009) and work on the way back, half of force times distance (eV), distorted molecules. Atoms in the order of the SMILES, hydrogens last

# C[S@](=O)[C@H](F)Cc1ccccc1

atom  x (Å)   y (Å)   z (Å)   dx (Å)  dy (Å)  dz (Å)  Fx (eV/Å)  Fy (eV/Å)  Fz (eV/Å)  work (eV)
C1    3.645   0.522   0.226   0.072   0.154   -0.224  1.358      -6.024     9.810      1.514
S2    1.780   0.077   0.844   -0.078  0.002   -0.042  3.643      3.695      6.450      0.274
O3    1.816   -0.977  1.940   -0.027  0.024   0.030   0.063      0.813      -1.931     0.020
C4    1.397   -0.574  -0.545  -0.044  0.211   0.132   1.179      -7.641     -10.948    1.555
F5    1.468   0.284   -1.725  -0.035  0.138   -0.031  0.078      -0.317     2.342      0.060
C6    0.099   -1.381  -0.651  0.032   0.036   -0.056  1.462      -0.669     -1.952     -0.066
C7    -0.921  -0.501  -0.336  0.113   -0.059  -0.059  -3.054     3.702      4.821      0.424
C8    -1.330  0.289   -1.324  0.301   -0.021  -0.035  -7.261     4.122      1.276      1.158
C9    -2.585  1.192   -0.971  0.044   -0.037  0.018   -2.266     2.071      0.757      0.081
C10   -3.189  1.398   0.475   -0.148  -0.009  0.147   2.546      0.189      -7.342     0.729
C11   -2.469  0.636   1.320   -0.018  -0.025  -0.022  -0.208     1.476      4.943      0.071
C12   -1.355  -0.082  1.163   0.098   0.178   0.122   1.526      -3.521     -6.439     0.631
H13   4.211   -0.680  0.294   0.145   -0.087  -0.023  -1.884     3.584      -0.667     0.285
H14   4.144   1.002   1.301   0.121   0.091   0.025   -1.467     -0.591     -3.758     0.163
H15   3.563   0.904   -0.668  -0.046  -0.063  -0.209  0.080      2.534      -4.439     -0.382
H16   2.336   -1.598  -0.953  0.121   -0.061  -0.108  -2.192     2.833      1.485      0.299
H17   -0.244  -2.007  -1.537  -0.129  -0.103  0.017   1.570      1.330      0.175      0.168
H18   0.199   -2.101  0.028   0.077   0.093   -0.140  0.498      -2.953     3.238      0.345
H19   -1.365  0.200   -2.361  -0.055  0.025   -0.048  1.180      -0.572     -1.562     0.002
H20   -3.315  1.907   -1.853  -0.228  0.104   -0.071  2.855      -2.453     2.403      0.538
H21   -3.879  2.231   0.666   -0.062  0.109   0.105   0.187      -0.981     0.012      0.059
H22   -2.629  0.829   2.393   0.138   0.035   0.027   -0.539     -0.404     -0.211     0.047
H23   -1.073  -0.870  1.795   -0.087  -0.036  -0.035  0.647      -0.221     1.539      0.051

Sum of the work: 8.025 eV. Energy above the relaxed shape: 9.075 eV

# CC#C[C@H]1CC[C@@H]1Oc1ccccc1

atom  x (Å)   y (Å)   z (Å)   dx (Å)  dy (Å)  dz (Å)  Fx (eV/Å)  Fy (eV/Å)  Fz (eV/Å)  work (eV)
C1    -1.991  -3.012  1.957   0.104   -0.095  -0.018  -4.428     1.854      0.370      0.322
C2    -1.769  -2.077  0.885   0.025   0.008   0.071   -0.451     -2.252     2.271      -0.066
C3    -1.584  -1.467  -0.099  -0.056  -0.063  0.048   1.346      4.571      -5.717     0.319
C4    -1.248  -0.486  -1.359  0.006   0.059   -0.073  -0.218     -9.679     2.199      0.366
C5    -2.336  0.011   -2.178  0.125   -0.052  -0.130  -7.299     1.833      1.043      0.572
C6    -1.580  1.351   -2.170  0.065   -0.009  0.057   -4.915     3.584      -8.567     0.420
C7    -0.857  0.817   -1.182  -0.092  -0.100  -0.122  7.255      5.153      9.058      1.144
O8    0.550   1.143   -1.313  -0.042  -0.078  -0.056  0.654      0.024      1.237      0.049
C9    1.388   1.053   -0.181  -0.078  0.034   0.046   3.120      -0.366     -3.325     0.204
C10   1.104   0.286   0.955   -0.041  -0.065  0.005   2.058      1.720      -0.105     0.098
C11   2.150   0.220   1.916   0.028   0.020   -0.018  -4.672     -3.136     3.044      0.124
C12   3.402   0.695   1.692   -0.001  -0.006  -0.059  -0.954     -5.658     11.893     0.333
C13   3.708   1.244   0.675   -0.005  -0.117  0.111   2.464      8.342      -15.778    1.370
C14   2.788   1.469   -0.500  0.036   -0.053  -0.078  -3.507     -4.749     8.928      0.285
H15   -3.116  -2.768  2.389   0.006   -0.002  0.085   2.284      -1.305     -1.425     0.052
H16   -1.807  -4.016  1.685   0.158   -0.045  -0.052  -0.065     -0.924     -0.020     -0.016
H17   -1.505  -2.682  2.796   -0.072  -0.009  -0.008  1.960      0.260      2.000      0.080
H18   -0.526  -1.110  -1.951  0.044   -0.086  0.036   -0.352     0.844      0.354      0.038
H19   -3.422  0.283   -1.320  -0.117  0.083   0.056   3.016      -1.200     -2.563     0.298
H20   -2.796  -0.404  -3.109  -0.006  0.055   -0.168  0.767      0.069      0.999      0.084
H21   -2.195  2.306   -2.060  -0.038  -0.009  0.079   1.085      -1.309     -0.022     0.016
H22   -1.101  1.369   -3.216  -0.040  0.031   -0.070  -0.008     0.328      1.718      0.055
H23   -1.112  1.355   -0.165  0.003   0.052   -0.066  -0.125     -1.553     -1.454     -0.007
H24   0.115   -0.079  0.953   -0.048  -0.008  -0.150  -0.715     -0.766     1.073      0.060
H25   1.851   -0.339  2.991   -0.020  -0.018  0.144   1.065      1.534      -3.081     0.246
H26   4.183   0.582   2.467   0.031   0.006   -0.052  -0.767     -0.025     -0.181     0.007
H27   4.641   1.775   0.451   -0.066  0.020   0.044   0.085      -0.697     0.606      -0.004
H28   2.913   2.098   -1.216  -0.060  0.062   0.130   1.318      3.506      -4.556     0.227

Sum of the work: 6.678 eV. Energy above the relaxed shape: 6.739 eV

# C=C(/C=C\c1cccs1)CC(=O)O

atom  x (Å)   y (Å)   z (Å)   dx (Å)  dy (Å)  dz (Å)  Fx (eV/Å)  Fy (eV/Å)  Fz (eV/Å)  work (eV)
C1    -0.980  2.405   -2.171  0.001   0.049   -0.055  0.322      -2.685     0.986      0.093
C2    -0.598  1.315   -1.416  -0.011  -0.001  -0.052  0.194      1.525      0.317      0.010
C3    -1.014  -0.043  -1.775  0.003   -0.015  -0.019  0.594      0.537      1.575      0.018
C4    -0.902  -1.192  -1.042  0.014   0.015   0.077   -1.696     0.208      -6.191     0.249
C5    -0.411  -1.462  0.199   0.040   0.002   -0.048  0.707      0.064      4.037      0.083
C6    -0.918  -0.961  1.375   0.030   0.016   -0.053  -0.258     -0.025     2.171      0.062
C7    -0.335  -1.490  2.617   -0.035  0.022   0.044   2.045      -1.404     -4.608     0.153
C8    0.705   -2.401  2.201   0.032   0.011   -0.043  -3.758     3.181      -0.211     0.038
S9    0.859   -2.575  0.515   0.054   0.032   -0.035  -0.092     -0.095     0.246      0.008
C10   0.287   1.597   -0.214  -0.030  0.038   -0.027  1.204      -3.983     -0.849     0.082
C11   1.627   0.796   -0.217  0.009   -0.007  0.053   0.926      -0.457     -5.829     0.149
O12   2.121   0.348   -1.313  0.004   -0.012  -0.044  -1.614     1.238      4.181      0.103
O13   2.278   0.738   0.925   0.076   0.028   -0.017  -3.340     2.062      1.204      0.108
H14   -0.646  3.390   -1.965  0.025   0.024   -0.078  0.162      0.647      0.169      -0.003
H15   -1.640  2.205   -2.985  -0.018  -0.006  -0.010  -0.271     0.254      -0.565     -0.005
H16   -1.396  -0.032  -2.767  0.065   0.032   -0.023  -0.518     -0.682     -0.584     0.021
H17   -1.221  -2.064  -1.680  0.010   0.020   -0.008  0.377      0.602      0.887      -0.004
H18   -1.761  -0.260  1.445   0.011   0.020   -0.020  0.407      -0.354     -0.441     -0.003
H19   -0.601  -1.184  3.589   -0.054  0.063   0.000   -0.105     0.031      0.868      -0.004
H20   1.277   -2.924  2.837   -0.043  0.037   -0.068  2.096      -1.813     1.932      0.144
H21   0.539   2.571   -0.187  -0.039  -0.048  -0.036  0.848      3.361      0.081      0.099
H22   -0.069  1.315   0.729   0.085   0.000   -0.032  -1.360     -0.137     1.258      0.078
H23   3.016   0.229   0.812   -0.011  0.002   0.006   3.132      -2.077     -0.637     0.021

Sum of the work: 1.499 eV. Energy above the relaxed shape: 1.491 eV

# C[C@H](CC=O)CCO

atom  x (Å)   y (Å)   z (Å)   dx (Å)  dy (Å)  dz (Å)  Fx (eV/Å)  Fy (eV/Å)  Fz (eV/Å)  work (eV)
C1    0.415   0.492   2.165   -0.046  -0.027  0.066   2.186      2.550      -0.997     0.118
C2    0.085   0.443   0.694   -0.068  0.070   0.082   1.392      -8.582     1.261      0.296
C3    -1.327  -0.002  0.406   -0.012  -0.007  -0.012  -0.454     1.243      1.680      0.012
C4    -1.936  0.520   -0.897  0.023   0.055   -0.041  -3.032     -4.685     5.181      0.270
O5    -1.406  1.110   -1.716  0.025   -0.040  -0.014  3.092      3.745      -4.585     0.004
C6    1.195   -0.638  -0.025  0.096   0.016   -0.015  -8.308     -1.808     2.486      0.432
C7    1.033   -0.789  -1.465  0.061   0.050   0.049   -4.787     -0.858     -0.784     0.187
O8    1.322   0.285   -2.226  0.057   -0.056  0.007   -0.917     3.678      -1.377     0.134
H9    -0.198  1.310   2.548   -0.043  0.018   -0.010  -0.054     -0.371     0.782      0.006
H10   1.527   0.875   2.253   0.021   0.091   0.001   -2.056     -0.933     0.094      0.064
H11   0.304   -0.452  2.649   0.030   -0.034  0.022   -0.219     -0.417     0.448      -0.009
H12   0.238   1.227   0.189   -0.087  -0.110  0.060   1.315      6.639      -3.176     0.518
H13   -1.459  -1.089  0.530   0.016   -0.012  0.033   -0.222     0.367      -0.241     0.008
H14   -1.888  0.511   1.275   0.045   0.074   0.060   -0.024     -0.916     -1.349     0.075
H15   -2.984  0.166   -1.000  0.026   0.011   -0.012  -0.153     0.298      -0.148     -0.001
H16   0.898   -1.665  0.519   -0.042  -0.042  0.041   0.733      1.895      -1.265     0.081
H17   2.088   -0.417  0.280   -0.039  -0.065  0.075   5.233      1.519      1.439      0.097
H18   -0.083  -1.201  -1.828  -0.059  0.013   -0.052  2.439      0.726      1.410      0.104
H19   1.653   -1.534  -1.749  -0.036  0.055   0.094   2.078      -2.530     -1.204     0.164
H20   0.529   0.920   -2.268  0.040   0.012   -0.098  1.756      -1.563     0.347      -0.009

Sum of the work: 2.550 eV. Energy above the relaxed shape: 2.544 eV